# Geometry (calculated, isolated molecules, Å, at the energy minimum)

43
C15H22F2N2O2
H -1.43 -4.44 2.70
H 2.82 3.58 -2.13
H 0.75 3.44 0.96
C 0.08 1.11 -0.85
C 3.15 3.11 -1.21
H -5.02 -2.30 2.32
F -1.07 -1.18 -2.53
C -1.87 -2.38 1.94
H 0.44 -0.05 1.56
N 2.53 3.84 -0.09
C -0.39 -0.50 1.02
H 1.60 1.25 0.68
H -1.10 1.30 -2.67
C 1.37 1.73 -0.27
H 1.53 -0.92 -1.83
N -4.05 -2.53 2.29
O 0.43 -2.64 1.66
H -3.30 -0.73 1.45
C 1.20 3.24 -0.00
H 0.82 -2.30 -1.00
H 3.04 3.61 0.76
C -2.16 -3.67 2.49
H 0.57 3.69 -0.77
H 0.55 0.77 -2.96
H 0.23 2.45 -2.54
C -3.50 -3.73 2.70
C -1.29 -1.02 -1.20
C -0.07 1.42 -2.34
H 1.91 -1.76 0.80
F -2.40 -0.24 -1.08
H 4.24 3.20 -1.16
H -1.54 -2.00 -0.80
H 3.38 1.00 -0.67
C -0.55 -1.91 1.56
O 2.18 -1.18 0.07
H -4.13 -4.51 3.09
H -0.75 1.62 -0.35
H -1.28 0.10 1.24
H 2.46 1.26 -2.14
C -3.07 -1.71 1.83
C 1.14 -1.26 -0.87
C 2.65 1.66 -1.14
C -0.09 -0.40 -0.49

Structure: C[C@H]([C@H]1CCNC1)[C@@](CO)(CC(=O)c1cc[nH]c1)C(F)F

43
C15H22F2N2O2
H -0.53 3.14 2.21
C -1.56 0.70 1.73
H -1.24 2.71 -0.56
H 3.86 -0.68 3.50
N -1.24 3.06 1.49
C 1.94 -1.77 1.03
C 2.77 -0.73 1.56
H -0.63 -2.66 -1.89
H 0.36 2.86 0.16
C -1.07 0.04 -0.69
C -0.63 0.90 0.51
C 1.21 -1.85 -0.24
H -3.11 2.16 1.31
H 1.88 0.12 -0.73
C 1.33 -0.69 -1.21
C 1.93 -2.79 1.96
H -2.46 1.40 -1.72
H 0.81 1.90 -1.70
O -1.22 -2.18 -2.49
O 0.56 -2.85 -0.52
H 3.02 0.21 1.10
F 1.39 0.98 -3.36
H -2.81 -0.32 -1.92
H 0.31 -1.31 -3.58
H -3.16 0.47 -0.39
C -2.22 2.07 1.94
C -0.64 2.44 0.31
F -0.61 1.80 -3.08
C -0.53 -1.04 -2.94
H -0.97 0.44 2.61
H 0.37 0.59 0.81
H -1.23 -0.47 -3.54
C 0.00 -0.14 -1.80
H 1.42 -3.74 1.94
C 0.42 1.19 -2.43
H -2.28 -0.10 1.58
C 3.22 -1.15 2.78
H 1.95 -1.05 -2.03
H -2.52 2.26 2.97
C -2.45 0.43 -1.22
H -1.19 -0.97 -0.29
N 2.70 -2.41 3.01
H 2.87 -2.96 3.83

Structure: C[C@H]([C@@H]1CCNC1)[C@](CO)(CC(=O)c1cc[nH]c1)C(F)F

17
C5H8O3S
O 0.31 2.59 0.72
H 0.79 -3.34 -0.23
H -2.82 1.23 2.10
H -1.18 1.65 2.66
C 0.24 0.89 -0.98
O 1.08 -0.77 0.53
O -1.41 1.14 0.67
H 1.08 1.43 -1.42
H -0.56 0.81 -1.73
H 2.42 -2.80 -0.71
C 1.42 -3.05 -1.07
C -1.91 1.75 1.86
H -2.10 2.81 1.69
H 1.48 -3.86 -1.79
C 0.71 -0.49 -0.58
C -0.25 1.65 0.22
S 0.70 -1.64 -1.92

Structure: COC(=O)CC(=O)SC

21
C7H10ClNO2
C -0.85 0.05 0.13
H -0.35 -2.15 1.70
C -0.97 -3.73 0.48
H 0.23 -1.56 -0.69
N -0.89 -4.83 0.13
H 0.81 1.84 1.45
H 2.67 0.77 -0.46
O 1.78 0.47 -0.66
H 1.20 2.24 -1.55
C -1.06 -2.33 0.89
H 0.41 3.30 0.52
C 0.93 1.60 -0.70
C 1.05 2.42 0.57
H -2.05 -2.14 1.29
H -0.54 0.64 -1.92
C -0.77 -1.40 -0.28
C -0.49 1.08 -0.92
O -1.17 0.38 1.25
H -1.47 -1.56 -1.10
Cl 2.73 3.00 0.74
H -1.19 1.91 -0.86

Structure: N#CCCC(=O)C[C@H](O)CCl

52
C18H28ClN3OS
C 0.69 -1.54 -3.50
H 2.63 -3.66 -5.81
H -2.41 -0.13 1.95
O -1.97 -0.31 -0.51
H 0.44 -1.02 1.44
H -2.18 1.20 3.38
H -2.77 -2.62 1.67
H 2.30 0.42 1.49
H 0.05 -1.99 -0.91
H -3.52 -1.54 -0.25
H -0.80 2.85 0.17
C 0.27 3.48 2.61
C 1.70 1.32 1.45
H 2.35 0.80 -2.19
C 0.30 -0.94 -1.10
Cl 0.81 0.36 3.69
H -2.25 2.96 3.45
H -1.37 -1.08 3.01
H -2.12 -2.33 -0.99
C -1.97 -2.07 1.18
N 2.36 -1.77 -5.07
H 0.88 3.81 1.76
H -0.39 4.31 2.88
H 2.02 -1.10 0.18
H 2.32 -1.54 -1.46
C -0.05 -0.64 -2.57
H 0.19 0.39 -2.81
H -2.02 3.51 1.26
H -0.45 0.96 -0.50
C -0.60 -0.07 -0.21
H -1.04 2.08 4.40
C -0.60 2.26 2.27
H -1.12 -2.74 1.11
H -2.12 1.82 0.76
C 2.46 0.54 -1.13
C -1.58 -0.83 1.98
C 1.04 -3.60 -4.34
H 2.18 2.04 2.10
C -1.57 2.10 3.45
N 1.66 -0.99 -4.24
C -2.43 -1.62 -0.21
H 0.79 -4.66 -4.38
H 0.92 3.28 3.46
H -1.12 -0.78 -2.71
C 0.30 0.99 2.03
C 2.05 -3.06 -5.12
C 1.80 -0.80 -0.84
C -1.43 2.61 1.03
H 3.53 0.46 -0.93
N 0.34 -2.84 -3.51
C -0.33 -0.24 1.32
S 1.82 1.98 -0.24

Structure: CC(C)(C)[C@]1(Cl)CSCC[C@H](Cc2nccnn2)[C@H]2OCCC[C@@H]21

52
C18H28ClN3OS
N 1.46 3.46 -3.49
C -3.60 -1.63 -0.20
C 2.17 1.47 -2.59
C -0.01 0.20 2.30
H 0.87 -0.42 2.44
H 1.68 3.14 2.26
C -1.18 -0.78 0.11
H -2.65 0.63 2.21
H 0.37 3.32 -5.22
C 0.90 2.76 -4.46
H -2.25 -3.09 1.51
N 2.10 2.80 -2.53
C 1.88 -0.09 -0.64
H 2.23 -2.88 -0.71
C -2.45 -2.10 1.91
H -4.46 -1.99 0.36
C 2.21 -2.47 0.30
H 0.54 1.56 -0.70
C 2.66 -1.02 0.30
H -0.71 2.09 3.10
H -1.68 -1.88 2.64
C 0.99 1.37 -4.51
H -1.27 -2.85 -0.43
S 0.59 -2.83 1.02
H 3.71 -1.02 -0.00
H 2.65 -0.62 1.31
C 0.91 0.86 0.06
H 3.59 0.07 -1.93
C 2.87 0.75 -1.48
C -0.35 0.33 0.81
H 1.32 -0.68 -1.37
Cl -1.53 -0.03 -1.55
H 2.90 -3.07 0.90
H 0.54 0.79 -5.31
H 0.82 1.55 3.77
H -3.26 1.00 0.59
C -0.50 -2.12 -0.23
H 0.08 -2.03 -1.14
H -3.40 -2.15 2.44
H -4.21 0.01 1.69
H 3.38 1.47 -0.86
O 1.73 1.60 0.97
C -2.58 -1.05 0.79
N 1.63 0.70 -3.57
H -3.94 -0.87 -0.91
H -0.81 -0.26 2.86
C 0.97 2.45 1.81
H -1.04 1.18 0.76
H -3.20 -2.46 -0.78
H 0.28 3.03 1.20
C 0.24 1.61 2.85
C -3.20 0.23 1.36

Structure: CC(C)(C)[C@]1(Cl)CSCC[C@H](Cc2nccnn2)[C@@H]2OCCC[C@@H]21